Bond lengths and angles of COCCC(=S)OCC(=O)O (computed, gas phase, atoms numbered as in the SMILES, hydrogens last):

bond: length (Å)
- C1-O2: 1.418
- O2-C3: 1.416
- C3-C4: 1.519
- C4-C5: 1.502
- C5=S6: 1.625
- C5-O7: 1.340
- O7-C8: 1.425
- C8-C9: 1.522
- C9=O10: 1.199
- C9-O11: 1.332

angle: value (degrees)
- C1-O2-C3: 111.8
- O2-C3-C4: 108.3
- C3-C4-C5: 109.0
- C4-C5-S6: 124.4
- C4-C5-O7: 109.3
- S6-C5-O7: 126.1
- C5-O7-C8: 118.8
- O7-C8-C9: 113.1
- C8-C9-O10: 119.6
- C8-C9-O11: 117.9
- O10-C9-O11: 122.5